## Conformers, computed (isolated molecules, atoms numbered as in the SMILES, hydrogens last, from a machine-learned potential, ±0.004 eV)

### CCC[Si](C)(C)[C@@H]1CCCOC1

conformer: shape, energy above the lowest (eV)
1: C1-C2-C3-Si4 -180°; C2-C3-Si4-C5 62°; C3-Si4-C7-C8 -55°; Si4 on C7 equatorial, 0.000
2: C1-C2-C3-Si4 180°; C2-C3-Si4-C5 -62°; C3-Si4-C7-C8 -179°; Si4 on C7 equatorial, 0.002
3: C1-C2-C3-Si4 -180°; C2-C3-Si4-C5 61°; C3-Si4-C7-C8 63°; Si4 on C7 equatorial, 0.013
4: C1-C2-C3-Si4 180°; C2-C3-Si4-C5 -63°; C3-Si4-C7-C8 -177°; Si4 on C7 equatorial, 0.015
5: C1-C2-C3-Si4 -180°; C2-C3-Si4-C5 62°; C3-Si4-C7-C8 -59°; Si4 on C7 equatorial, 0.015

### CC(CCc1ccccc1)CCc1ccccc1

1: C1-C2-C3-C4 58°; C2-C3-C4-C5 56°; C3-C4-C5-C6 62°; C1-C2-C11-C12 -177°; C2-C11-C12-C13 55°, 0.000
2: C1-C2-C3-C4 -65°; C2-C3-C4-C5 -55°; C3-C4-C5-C6 -64°; C1-C2-C11-C12 72°; C2-C11-C12-C13 61°, 0.010
3: C1-C2-C3-C4 -64°; C2-C3-C4-C5 -176°; C3-C4-C5-C6 90°; C1-C2-C11-C12 62°; C2-C11-C12-C13 56°, 0.035
4: C1-C2-C3-C4 -63°; C2-C3-C4-C5 -61°; C3-C4-C5-C6 108°; C1-C2-C11-C12 171°; C2-C11-C12-C13 -176°, 0.035
5: C1-C2-C3-C4 69°; C2-C3-C4-C5 -180°; C3-C4-C5-C6 88°; C1-C2-C11-C12 177°; C2-C11-C12-C13 -62°, 0.039

### O=C(O)/C=C/C=C/c1ccco1

1: O1-C2-O3-H13 0°; O1-C2-C4-C5 0°; C4-C5-C6-C7 180°; C6-C7-C8-C9 180°, 0.000
2: O1-C2-O3-H13 0°; O1-C2-C4-C5 -179°; C4-C5-C6-C7 180°; C6-C7-C8-C9 180°, 0.017
3: O1-C2-O3-H13 0°; O1-C2-C4-C5 0°; C4-C5-C6-C7 180°; C6-C7-C8-C9 0°, 0.057
4: O1-C2-O3-H13 0°; O1-C2-C4-C5 180°; C4-C5-C6-C7 -180°; C6-C7-C8-C9 0°, 0.071
5: O1-C2-O3-H13 0°; O1-C2-C4-C5 0°; C4-C5-C6-C7 22°; C6-C7-C8-C9 -179°, 0.144

### O=C(O)/C=C/C=C\c1ccco1

1: O1-C2-O3-H13 0°; O1-C2-C4-C5 0°; C4-C5-C6-C7 179°; C6-C7-C8-C9 180°, 0.000
2: O1-C2-O3-H13 0°; O1-C2-C4-C5 180°; C4-C5-C6-C7 -180°; C6-C7-C8-C9 -180°, 0.011
3: O1-C2-O3-H13 0°; O1-C2-C4-C5 -1°; C4-C5-C6-C7 -172°; C6-C7-C8-C9 21°, 0.042
4: O1-C2-O3-H13 -1°; O1-C2-C4-C5 179°; C4-C5-C6-C7 -172°; C6-C7-C8-C9 23°, 0.061
5: O1-C2-O3-H13 -180°; O1-C2-C4-C5 -1°; C4-C5-C6-C7 179°; C6-C7-C8-C9 179°, 0.231

### O=C(O)/C=C\C=C/c1ccco1

1: O1-C2-O3-H13 0°; O1-C2-C4-C5 -1°; C4-C5-C6-C7 -180°; C6-C7-C8-C9 180°, 0.000
2: O1-C2-O3-H13 0°; O1-C2-C4-C5 -3°; C4-C5-C6-C7 170°; C6-C7-C8-C9 -26°, 0.050
3: O1-C2-O3-H13 0°; O1-C2-C4-C5 178°; C4-C5-C6-C7 179°; C6-C7-C8-C9 179°, 0.065
4: O1-C2-O3-H13 0°; O1-C2-C4-C5 178°; C4-C5-C6-C7 169°; C6-C7-C8-C9 -25°, 0.109
5: O1-C2-O3-H13 0°; O1-C2-C4-C5 179°; C4-C5-C6-C7 -180°; C6-C7-C8-C9 0°, 0.139

### O=C(O)/C=C\C=C\c1ccco1

1: O1-C2-O3-H13 0°; O1-C2-C4-C5 0°; C4-C5-C6-C7 -180°; C6-C7-C8-C9 180°, 0.000
2: O1-C2-O3-H13 0°; O1-C2-C4-C5 0°; C4-C5-C6-C7 -180°; C6-C7-C8-C9 0°, 0.024
3: O1-C2-O3-H13 0°; O1-C2-C4-C5 180°; C4-C5-C6-C7 180°; C6-C7-C8-C9 -180°, 0.053
4: O1-C2-O3-H13 0°; O1-C2-C4-C5 -179°; C4-C5-C6-C7 180°; C6-C7-C8-C9 0°, 0.095
5: O1-C2-O3-H13 0°; O1-C2-C4-C5 1°; C4-C5-C6-C7 1°; C6-C7-C8-C9 -180°, 0.208